Isomers (computed, isolated molecules, 298.15 K, machine-learned potential, ±0.2 kcal/mol)

C8H16O2

{"isomer": "CO[C@H]1C[C@@H](C)[C@@H](OC)C1", "delta_h_relative_to_the_lowest_isomer_listed_kcal_per_mol": 0.8}
{"isomer": "CO[C@H]1C[C@H](C)[C@@H](OC)C1", "delta_h_relative_to_the_lowest_isomer_listed_kcal_per_mol": 0.2}
{"isomer": "CO[C@H]1C[C@H](C)[C@H](OC)C1", "delta_h_relative_to_the_lowest_isomer_listed_kcal_per_mol": 0.1}
{"isomer": "CO[C@@H]1C[C@H](C)[C@@H](OC)C1", "delta_h_relative_to_the_lowest_isomer_listed_kcal_per_mol": 0.0}

C7H11N3

{"isomer": "C=C[C@H](CC#N)N/C=C/N", "delta_h_relative_to_the_lowest_isomer_listed_kcal_per_mol": 4.1}
{"isomer": "C=C[C@H](CC#N)N/C=C\\N", "delta_h_relative_to_the_lowest_isomer_listed_kcal_per_mol": 0.0}

C12H15BrF3N3O3

{"isomer": "NC(=O)[C@H]1CC[C@]2(C(F)(F)F)CCN(C=O)C[C@@]12/C(Br)=N/O", "delta_h_relative_to_the_lowest_isomer_listed_kcal_per_mol": 14.3}
{"isomer": "NC(=O)[C@H]1CC[C@]2(C(F)(F)F)CCN(C=O)C[C@]12/C(Br)=N\\O", "delta_h_relative_to_the_lowest_isomer_listed_kcal_per_mol": 10.9}
{"isomer": "NC(=O)[C@H]1CC[C@]2(C(F)(F)F)CCN(C=O)C[C@]12/C(Br)=N/O", "delta_h_relative_to_the_lowest_isomer_listed_kcal_per_mol": 0.0}

C14H13NO

{"isomer": "Cc1ccc(/N=C\\C=C/c2ccco2)cc1", "delta_h_relative_to_the_lowest_isomer_listed_kcal_per_mol": 4.3}
{"isomer": "Cc1ccc(/N=C\\C=C\\c2ccco2)cc1", "delta_h_relative_to_the_lowest_isomer_listed_kcal_per_mol": 1.8}
{"isomer": "Cc1ccc(/N=C/C=C\\c2ccco2)cc1", "delta_h_relative_to_the_lowest_isomer_listed_kcal_per_mol": 1.1}
{"isomer": "Cc1ccc(/N=C/C=C/c2ccco2)cc1", "delta_h_relative_to_the_lowest_isomer_listed_kcal_per_mol": 0.0}